Bond dissociation enthalpies, calculated (isolated molecules, 298.15 K, some bonds left out, ±0.5 kcal/mol)

COC(CC(F)(F)F)=NCC(F)(F)F

bond: radicals formed | bond dissociation enthalpy (kcal/mol)
C-F: COC(CC(F)(F)F)=NC[C](F)F + fluorine atom ([F]) | 127.6
C-F: COC(C[C](F)F)=NCC(F)(F)F + fluorine atom ([F]) | 126.8
C-H: [CH2]OC(CC(F)(F)F)=NCC(F)(F)F + hydrogen atom ([H]) | 99.8
C-H: COC([CH]C(F)(F)F)=NCC(F)(F)F + hydrogen atom ([H]) | 98.1
C-O: methoxy radical (C[O]) + FC(F)(F)C[C]=NCC(F)(F)F | 97.6
C-C: CO[C]=NCC(F)(F)F + [CH2]C(F)(F)F | 94.8
C-C: [CH2]C(=NCC(F)(F)F)OC + F[C](F)F | 91.4
C-H: COC(CC(F)(F)F)=N[CH]C(F)(F)F + hydrogen atom ([H]) | 90.6
C-C: [CH2]N=C(CC(F)(F)F)OC + F[C](F)F | 88.7
C-N: COC(=[N])CC(F)(F)F + [CH2]C(F)(F)F | 83.0
C-O: methyl radical ([CH3]) + [O]C(CC(F)(F)F)=NCC(F)(F)F | 75.1

OB(O)c1ccc(CF)cc1

B-O: hydroxyl radical ([OH]) + O[B]c1ccc(CF)cc1 | 148.4
C-B: O[B]O + FCc1cc[c]cc1 | 117.4
O-H: [O]B(O)c1ccc(CF)cc1 + hydrogen atom ([H]) | 115.1
C-H: OB(O)c1c[c]c(CF)cc1 + hydrogen atom ([H]) | 113.0
C-H: OB(O)c1[c]cc(CF)cc1 + hydrogen atom ([H]) | 110.4
C-C: OB(O)c1cc[c]cc1 + [CH2]F | 103.1
C-F: [CH2]c1ccc(B(O)O)cc1 + fluorine atom ([F]) | 98.3
C-H: OB(O)c1ccc([CH]F)cc1 + hydrogen atom ([H]) | 86.4

COOCOC(C)=O

C-H: [CH2]C(=O)OCOOC + hydrogen atom ([H]) | 98.5
C-O: COOC[O] + acetyl radical (C[C]=O) | 97.1
C-C: COOCO[C]=O + methyl radical ([CH3]) | 93.4
C-O: CO[O] + [CH2]OC(C)=O | 71.7
C-O: methyl radical ([CH3]) + CC(=O)OCO[O] | 70.4
O-O: methoxy radical (C[O]) + CC(=O)OC[O] | 37.2

CC(C)(C)c1cc(N)nc(C=O)n1

C-H: CC(C)(C)c1[c]c(N)nc(C=O)n1 + hydrogen atom ([H]) | 113.2
C-N: CC(C)(C)c1c[c]nc(C=O)n1 + amino radical ([NH2]) | 108.4
C-H: [CH2]C(C)(C)c1cc(N)nc(C=O)n1 + hydrogen atom ([H]) | 102.4
N-H: CC(C)(C)c1cc([NH])nc(C=O)n1 + hydrogen atom ([H]) | 101.7
C-C: tert-butyl radical (C[C](C)C) + Nc1c[c]nc(C=O)n1 | 98.1
C-C: CC(C)(C)c1cc(N)n[c]n1 + formyl radical ([CH]=O) | 91.4
C-H: CC(C)(C)c1cc(N)nc([C]=O)n1 + hydrogen atom ([H]) | 91.4
C-C: methyl radical ([CH3]) + C[C](C)c1cc(N)nc(C=O)n1 | 76.8

O=C(O)n1c(F)nc(CCO)c1Cc1nnon1

C-F: O=C(O)n1[c]nc(CCO)c1Cc1nnon1 + fluorine atom ([F]) | 126.6
C-C: O=C(O)n1c(Cc2nnon2)[c]nc1F + [CH2]CO | 113.8
O-H: [O]C(=O)n1c(F)nc(CCO)c1Cc1nnon1 + hydrogen atom ([H]) | 111.9
C-O: O=[C]n1c(F)nc(CCO)c1Cc1nnon1 + hydroxyl radical ([OH]) | 109.3
O-H: [O]CCc1nc(F)n(C(=O)O)c1Cc1nnon1 + hydrogen atom ([H]) | 105.9
C-C: O=C(O)n1[c]c(CCO)nc1F + [CH2]c1nnon1 | 103.1
C-C: [CH2]c1c(CCO)nc(F)n1C(=O)O + [c]1nnon1 | 100.6
C-O: [CH2]Cc1nc(F)n(C(=O)O)c1Cc1nnon1 + hydroxyl radical ([OH]) | 96.6
C-H: O=C(O)n1c(F)nc(C[CH]O)c1Cc1nnon1 + hydrogen atom ([H]) | 95.0
C-H: O=C(O)n1c(F)nc([CH]CO)c1Cc1nnon1 + hydrogen atom ([H]) | 89.4
C-H: O=C(O)n1c(F)nc(CCO)c1[CH]c1nnon1 + hydrogen atom ([H]) | 84.9
C-C: [CH2]c1nc(F)n(C(=O)O)c1Cc1nnon1 + [CH2]O | 76.8
C-N: O=[C]O + OCCC1=C(Cc2nnon2)[N]C(F)=N1 | 74.2

OCCCC=Cc1ccco1

C-C: [CH]=CCCCO + [c]1ccco1 | 127.0
C-H: OCCCC=Cc1[c]cco1 + hydrogen atom ([H]) | 120.3
C-H: OCCCC=Cc1cc[c]o1 + hydrogen atom ([H]) | 119.9
C-H: OCCCC=Cc1c[c]co1 + hydrogen atom ([H]) | 119.8
C-H: OCCC[C]=Cc1ccco1 + hydrogen atom ([H]) | 107.6
O-H: [O]CCCC=Cc1ccco1 + hydrogen atom ([H]) | 104.8
C-H: OCCCC=[C]c1ccco1 + hydrogen atom ([H]) | 103.6
C-C: [CH2]CCO + [CH]=Cc1ccco1 | 103.4
C-H: OC[CH]CC=Cc1ccco1 + hydrogen atom ([H]) | 99.9
C-O: hydroxyl radical ([OH]) + [CH2]CCC=Cc1ccco1 | 94.5
C-H: O[CH]CCC=Cc1ccco1 + hydrogen atom ([H]) | 94.5
C-C: [CH2]O + [CH2]CC=Cc1ccco1 | 87.1
C-H: OCC[CH]C=Cc1ccco1 + hydrogen atom ([H]) | 78.5
C-C: [CH2]CO + [CH2]C=Cc1ccco1 | 69.5